# Electron affinities of radicals, calculated (isolated molecules, 298.15 K, ±2 kJ/mol)

| radical | anion | electron affinity (kJ/mol) |
| --- | --- | --- |
| O=C(C=CCO)[C]1CCC1 | O=C(C=CCO)[C-]1CCC1 | 210.7 |
| [CH2]C(=O)NC1CC(C=O)C(=O)O1 | [CH2-]C(=O)NC1CC(C=O)C(=O)O1 | 218.7 |
| [O]CC=CC(=O)C1CCC1 | O=C(C=CC[O-])C1CCC1 | 232.9 |
| CC(=O)NC1C[C](C=O)C(=O)O1 | CC(=O)NC1C[C-](C=O)C(=O)O1 | 307.2 |
| CC(=O)[N]C1CC(C=O)C(=O)O1 | CC(=O)[N-]C1CC(C=O)C(=O)O1 | 340.4 |